Calculated electron affinities of radicals (gas phase, 298.15 K, from a machine-learned potential, ±3 kJ/mol):

radical                                                anion                                                   electron affinity (kJ/mol)
C[C](Cc1ccncc1)C(=O)Nc1cccc(P(C)C)c1C(N)=O             C[C-](Cc1ccncc1)C(=O)Nc1cccc(P(C)C)c1C(N)=O             187.3
CC(Cc1ccncc1)C(=O)[N]c1cccc(P(C)C)c1C(N)=O             CC(Cc1ccncc1)C(=O)[N-]c1cccc(P(C)C)c1C(N)=O             331.7
CC(Cc1nnc2ccccc2n1)[Si](C)(C)C(=O)[C]1CCCC1N           CC(Cc1nnc2ccccc2n1)[Si](C)(C)C(=O)[C-]1CCCC1N           196.3
CC(Cc1onnc1OC(F)(F)F)c1cccc(C([O])=O)c1                CC(Cc1onnc1OC(F)(F)F)c1cccc(C(=O)[O-])c1                366.9
CC(Cl)CCC(C)(CB(O)O)C(=Cc1onnc1Cl)C([O])=O             CC(Cl)CCC(C)(CB(O)O)C(=Cc1onnc1Cl)C(=O)[O-]             412.9
CC(Cl)OC(=O)c1nnoc1S([NH])(=O)=O                       CC(Cl)OC(=O)c1nnoc1S([NH-])(=O)=O                       416.2
CC(Cl)Oc1nc(CC(O)OC(F)(F)F)cc([N]C(=O)CCN)n1           CC(Cl)Oc1nc(CC(O)OC(F)(F)F)cc([N-]C(=O)CCN)n1           385.8
CC(Cl)Oc1nc(CC(O)OC(F)(F)F)cc(NC(=O)[CH]CN)n1          CC(Cl)Oc1nc(CC(O)OC(F)(F)F)cc(NC(=O)[CH-]CN)n1          265.9
[CH2]S(=O)(=O)c1ccccc1N(C)c1ncc2[nH]nnc2c1C(C)Cl       [CH2-]S(=O)(=O)c1ccccc1N(C)c1ncc2[nH]nnc2c1C(C)Cl       257.0
CC(Cl)c1c(N(C)c2ccccc2S(C)(=O)=O)ncc2c1N=N[N]2         CC(Cl)c1c(N(C)c2ccccc2S(C)(=O)=O)ncc2[n-]nnc12          382.5
[CH2]S(=O)(=O)c1c(Cl)cc(C(C)Cl)cc1NO                   [CH2-]S(=O)(=O)c1c(Cl)cc(C(C)Cl)cc1NO                   265.8
CC(Cl)c1cc(Cl)c(S(C)(=O)=O)c([N]O)c1                   CC(Cl)c1cc(Cl)c(S(C)(=O)=O)c([N-]O)c1                   248.8
CC(Cl)c1cc(Cl)c(S(C)(=O)=O)c(N[O])c1                   CC(Cl)c1cc(Cl)c(S(C)(=O)=O)c(N[O-])c1                   199.1
CC(Cn1nccc1N)C([O])(C(F)=CN)N(O)c1nnn[nH]1             CC(Cn1nccc1N)C([O-])(C(F)=CN)N(O)c1nnn[nH]1             373.6
CC(Cn1nccc1N)C(O)(C(F)=C[NH])N(O)c1nnn[nH]1            CC(Cn1nccc1N)C(O)(C(F)=C[NH-])N(O)c1nnn[nH]1            221.2
CC(Cn1nccc1N)C(O)(C(F)=CN)N([O])c1nnn[nH]1             CC(Cn1nccc1N)C(O)(C(F)=CN)N([O-])c1nnn[nH]1             262.2
CC(Cn1nccc1N)C(O)(C(F)=CN)N(O)C1=NN=N[N]1              CC(Cn1nccc1N)C(O)(C(F)=CN)N(O)c1nnn[n-]1                351.6
CC(F)([CH]C=O)N1CCC(F)C(COc2cnc[nH]2)([N+](=O)[O-])C1  CC(F)([CH-]C=O)N1CCC(F)C(COc2cnc[nH]2)([N+](=O)[O-])C1  280.8
CC(F)(CC=O)N1CCC(F)C(COC2=CN=C[N]2)([N+](=O)[O-])C1    CC(F)(CC=O)N1CCC(F)C(COc2cnc[n-]2)([N+](=O)[O-])C1      252.3